Computed positions (Å), relaxed molecules. Atoms in the order of the SMILES, hydrogens last

# CC(=O)OCCC(C)C

Bonds of each atom but hydrogen, with their lengths:
C1: C2 1.500, H10 1.089, H11 1.087, H12 1.084
C2: C1 1.500, O3 1.204, O4 1.345
O3: C2 1.204
O4: C2 1.345, C5 1.438
C5: O4 1.438, C6 1.510, H13 1.090, H14 1.088
C6: C5 1.510, C7 1.528, H15 1.095, H16 1.093
C7: C6 1.528, C8 1.523, C9 1.524, H17 1.093
C8: C7 1.523, H18 1.092, H19 1.089, H20 1.090
C9: C7 1.524, H21 1.091, H22 1.088, H23 1.091

Double bond: C2=O3

atom x y z
C1 -2.390 2.731 -0.383
C2 -2.028 1.681 0.625
O3 -2.324 1.699 1.792
O4 -1.314 0.693 0.057
C5 -0.915 -0.362 0.949
C6 -0.099 -1.351 0.151
C7 1.159 -0.776 -0.499
C8 1.857 -1.858 -1.312
C9 2.114 -0.185 0.531
H10 -1.483 3.143 -0.823
H11 -2.973 2.285 -1.185
H12 -2.959 3.515 0.103
H13 -1.809 -0.825 1.366
H14 -0.351 0.070 1.773
H15 0.187 -2.163 0.827
H16 -0.735 -1.791 -0.622
H17 0.849 0.021 -1.179
H18 2.186 -2.671 -0.662
H19 2.735 -1.463 -1.820
H20 1.191 -2.280 -2.065
H21 3.024 0.174 0.047
H22 1.675 0.655 1.066
H23 2.403 -0.941 1.263

# C#C/C=C/C(=O)CC(=O)O

Bonds of each atom but hydrogen, with their lengths:
C1: C2 1.207, H11 1.062
C2: C1 1.207, C3 1.419
C3: C2 1.419, C4 1.343, H12 1.084
C4: C3 1.343, C5 1.477, H13 1.081
C5: C4 1.477, O6 1.222, C7 1.508
O6: C5 1.222
C7: C5 1.508, C8 1.525, H14 1.092, H15 1.092
C8: C7 1.525, O9 1.199, O10 1.330
O9: C8 1.199
O10: C8 1.330, H16 0.979

Double bonds: C3=C4, C5=O6, C8=O9
Triple bond: C1#C2

C3=C4 E: C2 and C5 on opposite sides

atom x y z
C1 1.387 3.989 1.301
C2 1.314 2.837 0.947
C3 1.254 1.481 0.534
C4 0.105 0.841 0.264
C5 0.122 -0.574 -0.160
O6 1.168 -1.197 -0.266
C7 -1.227 -1.183 -0.449
C8 -1.320 -2.641 -0.887
O9 -2.391 -3.132 -1.111
O10 -0.184 -3.322 -1.010
H11 1.446 5.003 1.612
H12 2.186 0.936 0.437
H13 -0.848 1.344 0.346
H14 -1.716 -0.582 -1.219
H15 -1.854 -1.070 0.438
H16 0.560 -2.731 -0.776